A relaxed molecule: calculated positions (Å); atoms in no particular order

18
C6H9N2P
H 2.650 1.772 -1.379
H -2.206 1.804 1.909
H -3.169 -0.475 2.365
C 1.757 -1.178 -1.331
H 2.102 -1.292 -0.303
C -2.400 -0.323 1.622
N -0.918 1.133 0.454
H 1.224 2.510 -0.637
H -2.262 -2.382 0.996
C -1.898 -1.371 0.865
N -0.950 -1.199 -0.056
C -0.495 0.052 -0.217
H 2.127 1.264 0.243
H 2.618 -1.107 -1.995
P 0.731 0.326 -1.552
H 1.173 -2.051 -1.609
C 1.786 1.586 -0.741
C -1.868 0.931 1.368

SMILES: CP(C)c1ncccn1